**Tautomers (computed, isolated molecules, 298.15 K, from a machine-learned potential, ±0.02 eV)**

tautomer A,tautomer B,ΔH (A to B) (eV),ΔG (A to B) (eV),B at equilibrium (%)
C=CCOC(=O)CN,C=CCOC(O)=CN,1.127,1.128,<1
C=CCOC(=O)CN,C=CCOC(O)C=N,0.935,0.977,<1
CC(=O)c1cccc(C(N)=O)c1,CC(=O)c1cccc(C(=N)O)c1,0.510,0.525,<1
CC(=O)c1cccc(C(N)=O)c1,C=C(O)c1cccc(C(=N)O)c1,1.041,1.071,<1
CC(=O)c1cccc(C(N)=O)c1,C=C(O)c1cccc(C(N)=O)c1,0.532,0.549,<1
CN(C)CC(=O)CC(O)CN,CN(C)CC(O)=CC(O)CN,0.386,0.417,<1
CN(C)CC(=O)CC(O)CN,CN(C)C=C(O)CC(O)CN,0.278,0.270,<1